**Bonds broken and formed (calculated, gas phase, 298.15 K, bond dissociation enthalpies in kJ/mol, ±2 kJ/mol)**

CC1(OC(F)(F)F)CC1 + C -> COC1(C)CC1 + FC(F)F: ΔH 77 kJ/mol
  broken: O-C in CC1(OC(F)(F)F)CC1 381, C-H in C 438
  formed: O-C in COC1(C)CC1 296, C-H in FC(F)F 446